Geometry, calculated (isolated molecules, Å, at the energy minimum):

18
C5H9NO2Si
H -0.573 -2.409 -1.405
H 1.564 -1.391 0.136
Si -0.565 -0.972 -1.731
H -1.601 -0.675 -2.731
H 0.393 -2.250 1.143
O -1.611 2.096 -1.287
C -0.941 0.028 -0.165
C 0.830 1.181 1.006
H 0.473 3.005 0.012
H 0.764 -0.590 -2.245
H -0.528 -0.097 1.950
C 0.963 -1.329 1.044
O 1.826 1.436 1.634
C 0.041 -0.121 1.017
H 1.645 -1.245 1.887
C -0.892 1.496 -0.527
H -1.968 -0.216 0.110
N 0.181 2.052 0.151
SMILES: C[C@H]1C(=O)NC(=O)[C@H]1[SiH3]

18
C5H9NO2Si
C -0.624 -0.216 -0.507
C -1.336 -1.560 -0.527
H -0.705 -2.316 -0.992
N -0.823 1.452 1.132
H 0.793 -1.116 0.899
H 3.421 0.063 0.217
H -0.430 0.096 -1.537
Si 2.227 0.145 -0.636
C 0.655 -0.181 0.351
H 2.113 1.484 -1.246
C -1.517 0.861 0.093
O 1.174 1.263 2.252
O -2.630 1.159 -0.257
H -1.204 2.201 1.688
H -1.570 -1.884 0.487
C 0.427 0.906 1.376
H -2.266 -1.486 -1.087
H 2.293 -0.870 -1.706
SMILES: C[C@H]1C(=O)NC(=O)[C@@H]1[SiH3]

22
C7H14S
C 0.862 -1.276 0.301
C -1.081 0.411 -0.305
C -1.459 -0.212 -1.643
C 0.893 0.539 1.438
H -1.259 -1.283 -1.658
H 1.916 -3.264 -0.461
H 2.770 -0.500 0.993
H -1.123 2.356 0.664
H -0.802 2.412 -1.070
S 1.573 -2.147 -1.113
C 1.786 -0.720 1.401
H -1.677 -0.065 0.481
H 0.049 -1.866 0.724
H 0.094 0.444 2.174
H -2.435 2.095 -0.486
H 1.382 1.502 1.562
H 1.018 0.626 -0.733
C 0.377 0.167 0.027
H -2.516 -0.057 -1.860
C -1.379 1.905 -0.294
H 1.890 -1.308 2.310
H -0.881 0.244 -2.450
SMILES: CC(C)[C@H]1CC[C@@H]1S

34
C10H22N2
C -0.735 2.806 1.287
H -1.450 -2.556 -2.950
H -1.031 3.166 0.302
C 0.842 1.454 2.627
H 1.694 0.776 2.641
H -1.563 -3.386 -1.395
H -1.620 2.404 1.784
H -1.801 -0.480 -2.356
C -1.380 -0.640 -1.362
H -0.983 0.109 1.230
H 0.830 -3.356 -3.053
C 0.217 -1.923 -0.150
H 1.147 2.376 3.123
H 1.666 -0.361 -0.192
H -0.566 -2.307 0.530
C -0.874 -2.869 -2.080
H 1.882 3.259 0.884
C -0.819 0.663 -0.818
H 0.574 -4.263 -1.724
H 2.390 1.652 0.381
H 0.038 1.006 3.215
H -0.388 3.666 1.861
H 0.977 -2.698 -0.243
C 0.372 1.753 1.201
H -1.625 1.395 -0.770
N 0.117 -3.826 -2.511
H 1.260 2.576 -0.614
N -0.342 -1.655 -1.466
C 1.543 2.337 0.411
H -2.202 -0.982 -0.708
C -0.186 0.459 0.559
H -0.070 1.036 -1.521
C 0.838 -0.671 0.449
H 1.250 -0.922 1.426
SMILES: CC(C)(C)C1CCN(CN)CC1

20
C6H11BO2
H 0.104 3.442 -1.294
O 1.925 0.355 -0.446
H 0.593 -1.904 2.380
C -0.397 -1.894 0.441
H -0.879 -1.010 2.368
C 0.011 -1.218 1.755
H -0.792 -2.889 0.660
H 0.480 -2.027 -0.194
C -1.284 -0.642 -1.541
H 0.434 1.850 -2.032
O 0.431 1.966 0.040
H 1.765 2.785 -1.329
C 1.095 0.833 0.301
C 0.709 2.545 -1.242
H -2.366 -0.928 0.221
B 0.791 0.126 1.677
C -1.434 -1.114 -0.305
H 1.253 0.613 2.660
H -0.365 -0.801 -2.090
H -2.072 -0.088 -2.031
SMILES: C=CCCBC(=O)OC